# Calculated electron affinities of radicals (isolated molecules, 298.15 K, ±2 kJ/mol)

radical: anion, electron affinity (kJ/mol)
[CH2]C(=O)NCC=CCC(C)C: [CH2-]C(=O)NCC=CCC(C)C, 163
[CH2]C(=O)Oc1cccc(Cl)c1: [CH2-]C(=O)Oc1cccc(Cl)c1, 229
CC(=O)[N]CC=CCC(C)C: CC(=O)[N-]CC=CCC(C)C, 266